Calculated bond lengths and angles (gas phase, atoms numbered as in the SMILES, hydrogens last):

C/N=C(\Cc1ccc(C#N)cc1)NC(C)=O:

bond,length (Å)
C1-N2,1.453
N2=C3,1.272
C3-C4,1.504
C4-C5,1.511
C5:C6,1.395
C6:C7,1.387
C7:C8,1.396
C8-C9,1.434
C9#N10,1.158
C8:C11,1.396
C11:C12,1.387
C3-N13,1.403
N13-C14,1.375
C14-C15,1.509
C14=O16,1.214
C12:C5,1.394

angle,value (degrees)
C1-N2-C3,119.5
N2-C3-C4,127.5
N2-C3-N13,114.7
C4-C3-N13,117.7
C3-C4-C5,111.9
C4-C5-C6,120.6
C4-C5-C12,120.4
C6-C5-C12,119.1
C5-C6-C7,120.8
C6-C7-C8,119.6
C7-C8-C9,119.9
C7-C8-C11,120.1
C9-C8-C11,120.0
C8-C9-N10,180.0

C/N=C(\Cc1ccc(C#N)cc1)[S@](C)=O:

bond,length (Å)
C1-N2,1.451
N2=C3,1.262
C3-C4,1.510
C4-C5,1.511
C5:C6,1.397
C6:C7,1.387
C7:C8,1.396
C8-C9,1.434
C9#N10,1.158
C8:C11,1.395
C11:C12,1.388
C3-S13,1.832
S13-C14,1.800
S13=O15,1.487
C12:C5,1.395

angle,value (degrees)
C1-N2-C3,121.1
N2-C3-C4,131.1
N2-C3-S13,113.8
C4-C3-S13,115.1
C3-C4-C5,110.8
C4-C5-C6,120.0
C4-C5-C12,120.7
C6-C5-C12,119.2
C5-C6-C7,120.4
C6-C7-C8,119.9
C7-C8-C9,120.0
C7-C8-C11,120.1
C9-C8-C11,119.9
C8-C9-N10,179.8